Bond strengths (calculated, isolated molecules, 298.15 K, from a machine-learned potential, ±2 kJ/mol)

**Brc1ccc(Cc2ccccc2)cn1**

| bond | radicals formed | bond dissociation enthalpy (kJ/mol) |
| --- | --- | --- |
| C-Br | [Br] + [c]1ccc(Cc2ccccc2)cn1 | 325.5 |
| C-H | Brc1ccc([CH]c2ccccc2)cn1 + [H] | 347.8 |
| C-C | [CH2]c1ccc(Br)nc1 + [c]1ccccc1 | 380.4 |
| C-C | Brc1cc[c]cn1 + [CH2]c1ccccc1 | 386.6 |
| C-H | Brc1ccc(Cc2ccccc2)[c]n1 + [H] | 452.9 |
| C-H | Brc1ccc(Cc2[c]cccc2)cn1 + [H] | 471.1 |
| C-H | Brc1ccc(Cc2c[c]ccc2)cn1 + [H] | 471.4 |
| C-H | Brc1c[c]c(Cc2ccccc2)cn1 + [H] | 471.4 |
| C-H | Brc1ccc(Cc2cc[c]cc2)cn1 + [H] | 473.0 |
| C-H | Brc1[c]cc(Cc2ccccc2)cn1 + [H] | 477.1 |

**[N-]=[N+]=CCC(=O)NCF**

| bond | radicals formed | bond dissociation enthalpy (kJ/mol) |
| --- | --- | --- |
| C-C | [CH2]C=[N+]=[N-] + O=[C]NCF | 293.0 |
| C-H | [N-]=[N+]=C[CH]C(=O)NCF + [H] | 322.9 |
| C-C | [CH]=[N+]=[N-] + [CH2]C(=O)NCF | 344.4 |
| C-H | [N-]=[N+]=[C]CC(=O)NCF + [H] | 396.4 |
| C-N | [N-]=[N+]=CC[C]=O + [NH]CF | 402.0 |
| C-H | [N-]=[N+]=CCC(=O)N[CH]F + [H] | 421.2 |
| C-N | [N-]=[N+]=CCC([NH])=O + [CH2]F | 425.8 |
| N-H | [N-]=[N+]=CCC(=O)[N]CF + [H] | 461.7 |
| C-F | [CH2]NC(=O)CC=[N+]=[N-] + [F] | 463.1 |

**O=Cc1cc(Cc2ccccc2)[nH]n1**

| bond | radicals formed | bond dissociation enthalpy (kJ/mol) |
| --- | --- | --- |
| C-H | O=Cc1cc([CH]c2ccccc2)[nH]n1 + [H] | 346.4 |
| C-C | [CH2]c1cc(C=O)n[nH]1 + [c]1ccccc1 | 383.5 |
| C-H | O=[C]c1cc(Cc2ccccc2)[nH]n1 + [H] | 385.2 |
| C-C | O=Cc1c[c][nH]n1 + [CH2]c1ccccc1 | 416.8 |
| C-C | [CH]=O + [c]1cc(Cc2ccccc2)[nH]n1 | 436.1 |
| N-H | O=CC1=N[N]C(Cc2ccccc2)=C1 + [H] | 452.3 |
| C-H | O=Cc1cc(Cc2[c]cccc2)[nH]n1 + [H] | 471.8 |
| C-H | O=Cc1cc(Cc2c[c]ccc2)[nH]n1 + [H] | 472.1 |
| C-H | O=Cc1cc(Cc2cc[c]cc2)[nH]n1 + [H] | 473.3 |
| C-H | O=Cc1[c]c(Cc2ccccc2)[nH]n1 + [H] | 509.9 |

**CCC1CCOCO1**

| bond | radicals formed | bond dissociation enthalpy (kJ/mol) |
| --- | --- | --- |
| C-C | [CH2]C + [CH]1CCOCO1 | 369.4 |
| C-C | [CH3] + [CH2]C1CCOCO1 | 380.6 |
| C-H | CC[C]1CCOCO1 + [H] | 399.7 |
| C-H | CCC1CCO[CH]O1 + [H] | 401.5 |
| C-H | CCC1C[CH]OCO1 + [H] | 403.0 |
| C-H | C[CH]C1CCOCO1 + [H] | 418.8 |
| C-H | [CH2]CC1CCOCO1 + [H] | 425.1 |
| C-H | CCC1[CH]COCO1 + [H] | 426.5 |

**OB(O)C1CCOC1F**

| bond | radicals formed | bond dissociation enthalpy (kJ/mol) |
| --- | --- | --- |
| C-H | OB(O)[C]1CCOC1F + [H] | 392.3 |
| C-H | OB(O)C1C[CH]OC1F + [H] | 404.3 |
| C-H | OB(O)C1[CH]COC1F + [H] | 411.8 |
| C-H | OB(O)C1CCO[C]1F + [H] | 422.9 |
| C-B | O[B]O + FC1[CH]CCO1 | 434.8 |
| O-H | [O]B(O)C1CCOC1F + [H] | 485.9 |
| C-F | OB(O)C1[CH]OCC1 + [F] | 496.3 |
| B-O | [OH] + O[B]C1CCOC1F | 633.6 |

**Sc1cnc(Br)nc1**

| bond | radicals formed | bond dissociation enthalpy (kJ/mol) |
| --- | --- | --- |
| C-Br | Sc1cn[c]nc1 + [Br] | 326.4 |
| S-H | [S]c1cnc(Br)nc1 + [H] | 338.1 |
| C-S | [SH] + Brc1nc[c]cn1 | 371.5 |
| C-H | Sc1[c]nc(Br)nc1 + [H] | 450.2 |